# Calculated isomers (isolated molecules, 298.15 K)

## C5H10N2 (±0.3 kcal/mol)

isomer: enthalpy above the lowest of these (kcal/mol)
CC[C@@H](C#N)CN: 0.0
C=CC(=N)CCN: 16.7
C/C=C/C=N\CN: 21.4

## C8H10N2 (±0.2 kcal/mol)

C/N=C\c1ccc(N)cc1: 6.1
C/N=C/c1ccc(N)cc1: 0.0

## C16H21F2N3O2S (±1 kcal/mol)

C[C@@H]1SC[C@@H](C#N)[C@@](C)([N+](=O)[O-])[C@@H]1C#CN1CCC(C(F)F)CC1: 72.1
O=C(OCF)c1cc(CCN2CSC[C@@H]3CCCC[C@H]32)c(F)nn1: 0.0

## C14H14 (±0.2 kcal/mol)

C=C(C)/C=C/c1cccc(C#CC)c1: 0.0
C=C(C)/C=C\c1cccc(C#CC)c1: 5.6